## Reaction energies (calculated, gas phase, 298.15 K, ±3 kJ/mol)

reaction: type; ΔH (kJ/mol); ΔG (kJ/mol)
CC(=O)CCOC(=O)OCC1CC1 + [H][H] (hydrogen) = CC(=O)CCOC(=O)OCC(C)C: opening of the three-membered ring with hydrogen; -159; -126